Computed forces (±0.009 eV/Å), one bond to hydrogen stretched or pressed. Atoms in the order of the SMILES, hydrogens last

molecule,bond,relaxed length (Å),length (Å),"force on H, away from its neighbour (eV/Å)",energy above the relaxed shape (eV)
CS[C@@H]1C(=O)N[C@H]1c1ccccc1,C13–H24,1.083,1.191,-2.783,0.167